**Reaction enthalpies from bond strengths, computed (isolated molecules, 298.15 K, bond dissociation enthalpies in kJ/mol, machine-learned potential, ±2 kJ/mol)**

C=CCC(=O)NCCl + [H][H] → C=C + CC(=O)NCCl
Broken: C-C in C=CCC(=O)NCCl 414.2, H-H in [H][H] 435.4
Formed: C-H in C=C 462.1, C-H in CC(=O)NCCl 413.8
ΔH = 849.6 - 875.9 = -26.3 kJ/mol

COC(Cc1ccc(OC)cc1)=NCSC + C → COc1ccc(C)cc1 + COC(C)=NCSC
Broken: C-C in COC(Cc1ccc(OC)cc1)=NCSC 407.6, C-H in C 438.0
Formed: C-C in COc1ccc(C)cc1 433.7, C-H in COC(C)=NCSC 401.9
ΔH = 845.6 - 835.6 = 10.0 kJ/mol